Conformers of NCNC(=O)NCC(F)(F)F (calculated, gas phase, atoms numbered as in the SMILES, hydrogens last, machine-learned potential, ±0.1 kcal/mol)

conformer,shape,ΔE (kcal/mol)
1,H12-N1-C2-N3 175°; N1-C2-N3-C4 -74°; C2-N3-C4-O5 -156°; N3-C4-N6-C7 176°; C4-N6-C7-C8 121°; hydrogen bond N6-H···N1 2.08 Å,0.00
2,H12-N1-C2-N3 65°; N1-C2-N3-C4 73°; C2-N3-C4-O5 156°; N3-C4-N6-C7 -172°; C4-N6-C7-C8 97°; hydrogen bond N6-H···N1 2.08 Å,0.28
3,H12-N1-C2-N3 -61°; N1-C2-N3-C4 66°; C2-N3-C4-O5 8°; N3-C4-N6-C7 -169°; C4-N6-C7-C8 95°,0.59
4,H12-N1-C2-N3 77°; N1-C2-N3-C4 -170°; C2-N3-C4-O5 10°; N3-C4-N6-C7 -168°; C4-N6-C7-C8 96°,2.64
5,H12-N1-C2-N3 -77°; N1-C2-N3-C4 171°; C2-N3-C4-O5 -10°; N3-C4-N6-C7 173°; C4-N6-C7-C8 125°,2.82